## Computed geometry and vibrations (isolated molecules, Å, at the energy minimum)

### N#C[C@](N)([SiH3])CF, C3H7FN2Si

Harmonic vibrations (cm^-1): 110, 135, 145, 162, 200, 244, 313, 360, 399, 474, 569, 630, 650, 726, 876, 905, 930, 955, 959, 983, 1064, 1137, 1194, 1284, 1324, 1421, 1502, 1664, 2265, 2270, 2284, 2287, 3069, 3134, 3498, 3587
Zero-point energy: 62.5 kcal/mol
Entropy at 298.15 K (vibrations below 60 cm^-1 counted as 60): 379.0 J/(mol K)
Rotational constants (GHz): 2.460, 1.814, 1.388

14
N#C[C@](N)([SiH3])CF
C -0.42 -0.39 1.54
N 1.55 -0.23 0.09
N -0.81 -0.52 2.63
H -1.84 1.81 -0.11
F -0.08 -2.43 -0.44
H 1.99 0.38 0.77
H -0.08 1.77 -1.77
C -0.51 -1.15 -0.78
H -1.59 -1.14 -0.74
H 0.39 2.55 0.48
C 0.09 -0.15 0.18
Si -0.40 1.62 -0.34
H 1.85 -1.18 0.28
H -0.15 -0.94 -1.79

### c1nc2ccc(OCN3CCC[C@H]4CCCS[C@H]43)cc2o1, C16H20N2O2S

Harmonic vibrations (cm^-1): 18, 24, 35, 74, 109, 135, 150, 184, 191, 235, 253, 266, 283, 317, 340, 361, 362, 405, 418, 441, 444, 462, 474, 513, 557, 603, 614, 632, 639, 680, 698, 754, 763, 763, 815, 822, 831, 838, 841, 849, 866, 868, 897, 919, 932, 934, 953, 963, 997, 1016, 1024, 1050, 1064, 1079, 1089, 1098, 1107, 1113, 1121, 1137, 1158, 1181, 1208, 1213, 1216, 1235, 1250, 1271, 1286, 1288, 1300, 1310, 1321, 1332, 1334, 1349, 1363, 1372, 1374, 1382, 1393, 1399, 1404, 1418, 1441, 1472, 1477, 1487, 1489, 1493, 1495, 1503, 1517, 1526, 1565, 1649, 1670, 2977, 3005, 3012, 3018, 3024, 3031, 3034, 3037, 3050, 3059, 3065, 3077, 3084, 3089, 3105, 3109, 3203, 3218, 3245, 3278
Zero-point energy: 216.3 kcal/mol
Entropy at 298.15 K (vibrations below 60 cm^-1 counted as 60): 555.4 J/(mol K)
Rotational constants (GHz): 0.564, 0.163, 0.135

41
c1nc2ccc(OCN3CCC[C@H]4CCCS[C@H]43)cc2o1
C -0.64 -1.00 0.31
H -1.17 -1.53 2.28
H 0.03 0.91 2.51
H -0.80 -3.64 1.23
C -1.62 -1.66 1.29
C 4.48 1.58 -3.31
H -3.22 -3.12 -0.55
H -1.52 2.19 0.81
C -1.25 -3.06 -1.41
C 3.72 2.80 -1.76
C 2.46 3.50 0.12
H -0.27 -3.50 -1.25
H 0.35 -1.46 0.45
C 1.87 2.23 0.21
H 1.26 0.07 1.53
C -2.73 0.56 1.60
C 3.39 3.81 -0.86
H 2.17 4.24 0.85
H -3.67 1.11 1.58
H -3.62 -1.37 2.05
H -2.32 -4.63 -0.42
H 3.84 4.79 -0.92
H -3.44 -1.01 0.33
C -2.96 -0.92 1.30
C 2.18 1.21 -0.69
H -2.32 0.67 2.61
S -1.09 -1.26 -1.44
C -1.77 -3.17 1.05
C -2.23 -3.54 -0.35
O 3.60 0.76 -2.65
H -1.58 -3.33 -2.41
H 1.70 0.25 -0.68
N -0.50 0.43 0.50
H -2.23 1.13 -0.41
C 0.46 0.81 1.50
C 3.12 1.56 -1.65
C -1.76 1.15 0.58
H -2.46 -3.57 1.79
H 4.98 1.14 -4.15
O 0.99 2.09 1.25
N 4.60 2.77 -2.85

### Cc1ccc([C@H]2CC[C@H]2N(C)C)cc1, C13H19N

Harmonic vibrations (cm^-1): 4, 30, 57, 83, 131, 142, 180, 226, 253, 261, 274, 323, 342, 361, 392, 414, 463, 479, 523, 584, 647, 680, 718, 742, 758, 823, 827, 845, 887, 938, 954, 965, 978, 988, 1006, 1009, 1042, 1062, 1064, 1070, 1105, 1116, 1127, 1135, 1186, 1207, 1210, 1233, 1242, 1247, 1249, 1269, 1273, 1295, 1320, 1324, 1340, 1374, 1387, 1417, 1440, 1447, 1470, 1481, 1493, 1494, 1500, 1502, 1505, 1507, 1518, 1556, 1620, 1665, 2904, 2929, 2935, 3038, 3066, 3069, 3077, 3078, 3080, 3102, 3118, 3125, 3125, 3130, 3135, 3161, 3166, 3179, 3205
Zero-point energy: 183.6 kcal/mol
Entropy at 298.15 K (vibrations below 60 cm^-1 counted as 60): 492.1 J/(mol K)
Rotational constants (GHz): 1.246, 0.424, 0.386

33
Cc1ccc([C@H]2CC[C@H]2N(C)C)cc1
C -1.10 -0.19 2.26
H 0.44 -2.02 -2.21
H 2.11 4.13 -2.30
H 0.80 -1.40 3.61
C -0.36 0.21 -0.91
C -0.26 -2.32 -1.43
H 0.31 -3.86 0.13
H -0.97 -3.03 -1.84
N -0.10 -1.10 1.75
C 1.28 4.16 -1.60
C -0.96 -1.14 -0.68
H 1.13 -2.66 2.43
H 0.53 4.84 -2.00
C 1.01 0.46 -0.77
C -0.66 2.55 -1.51
C 0.36 -1.99 2.81
H -2.24 1.11 -1.40
C -0.63 -1.88 0.66
H 2.59 1.90 -0.88
H -1.52 -2.45 0.97
H -1.41 0.50 1.48
H -0.46 -2.59 3.23
H 1.67 -0.33 -0.47
H -1.32 3.35 -1.80
H -2.03 -1.08 -0.88
H 1.38 -2.45 0.04
H -1.99 -0.73 2.64
C -1.18 1.28 -1.28
C 1.53 1.73 -1.00
C 0.70 2.80 -1.37
H -0.68 0.39 3.09
H 1.66 4.59 -0.67
C 0.36 -2.79 -0.09